Electron affinities of radicals (calculated, gas phase, 298.15 K, ±3 kJ/mol)

radical: anion, electron affinity (kJ/mol)
N=CCCC[O]: N=CCCC[O-], 214.0
[CH2]S(=O)(=O)c1c[nH]c2cc(C(F)(F)F)ccc12: [CH2-]S(=O)(=O)c1c[nH]c2cc(C(F)(F)F)ccc12, 237.2
CS(=O)(=O)C1=C[N]c2cc(C(F)(F)F)ccc21: CS(=O)(=O)c1c[n-]c2cc(C(F)(F)F)ccc12, 371.2
[CH2]C(=O)C(N)C(=O)NCc1ccccc1: [CH2-]C(=O)C(N)C(=O)NCc1ccccc1, 230.3
CC(=O)[C](N)C(=O)NCc1ccccc1: CC(=O)[C-](N)C(=O)NCc1ccccc1, 187.4
CC(=O)C([NH])C(=O)NCc1ccccc1: CC(=O)C([NH-])C(=O)NCc1ccccc1, 199.7
CC(=O)C(N)C(=O)[N]Cc1ccccc1: CC(=O)C(N)C(=O)[N-]Cc1ccccc1, 332.3
COC(=O)c1cc([N]C(C)=O)nc(NC(C)=O)n1: COC(=O)c1cc([N-]C(C)=O)nc(NC(C)=O)n1, 358.2
[CH2]C(=O)Nc1cc(C(=O)OC)nc(NC(C)=O)n1: [CH2-]C(=O)Nc1cc(C(=O)OC)nc(NC(C)=O)n1, 257.4
COC(=O)c1cc(NC(C)=O)nc([N]C(C)=O)n1: COC(=O)c1cc(NC(C)=O)nc([N-]C(C)=O)n1, 327.1
[CH2]C(=O)Nc1nc(NC(C)=O)cc(C(=O)OC)n1: [CH2-]C(=O)Nc1nc(NC(C)=O)cc(C(=O)OC)n1, 210.8